## Electron affinities of radicals, computed (isolated molecules, 298.15 K, machine-learned potential, ±1.9 kJ/mol)

radical: anion | electron affinity (kJ/mol)
- [O]Cc1ccc(Cl)[nH]1: [O-]Cc1ccc(Cl)[nH]1 | 246.6
- OCC1=CC=C(Cl)[N]1: OCc1ccc(Cl)[n-]1 | 250.1